Bond dissociation enthalpies, calculated (isolated molecules, 298.15 K, some bonds left out, machine-learned potential, ±0.019 eV)

**C=COCC=CN(C)C**

{"bond": "C-O", "radicals_formed": "vinyl radical ([CH]=C) + CN(C)C=CC[O]", "bond_dissociation_enthalpy_ev": 4.384}
{"bond": "C-O", "radicals_formed": "C=C[O] + [CH2]C=CN(C)C", "bond_dissociation_enthalpy_ev": 2.162}
{"bond": "C-C", "radicals_formed": "[CH2]OC=C + [CH]=CN(C)C", "bond_dissociation_enthalpy_ev": 4.365}
{"bond": "C-N", "radicals_formed": "[CH]=CCOC=C + C[N]C", "bond_dissociation_enthalpy_ev": 4.194}
{"bond": "C-N", "radicals_formed": "C=COCC=C[N]C + methyl radical ([CH3])", "bond_dissociation_enthalpy_ev": 2.995}
{"bond": "C-H", "radicals_formed": "[CH]=COCC=CN(C)C + hydrogen atom ([H])", "bond_dissociation_enthalpy_ev": 4.883}
{"bond": "C-H", "radicals_formed": "C=[C]OCC=CN(C)C + hydrogen atom ([H])", "bond_dissociation_enthalpy_ev": 4.767}
{"bond": "C-H", "radicals_formed": "C=CO[CH]C=CN(C)C + hydrogen atom ([H])", "bond_dissociation_enthalpy_ev": 3.606}
{"bond": "C-H", "radicals_formed": "C=COC[C]=CN(C)C + hydrogen atom ([H])", "bond_dissociation_enthalpy_ev": 4.816}
{"bond": "C-H", "radicals_formed": "C=COCC=[C]N(C)C + hydrogen atom ([H])", "bond_dissociation_enthalpy_ev": 4.642}
{"bond": "C-H", "radicals_formed": "[CH2]N(C)C=CCOC=C + hydrogen atom ([H])", "bond_dissociation_enthalpy_ev": 4.009}

**CC(=O)c1nnon1**

{"bond": "C-C", "radicals_formed": "methyl radical ([CH3]) + O=[C]c1nnon1", "bond_dissociation_enthalpy_ev": 3.883}
{"bond": "C-C", "radicals_formed": "acetyl radical (C[C]=O) + [c]1nnon1", "bond_dissociation_enthalpy_ev": 4.508}
{"bond": "C-H", "radicals_formed": "[CH2]C(=O)c1nnon1 + hydrogen atom ([H])", "bond_dissociation_enthalpy_ev": 4.161}

**CP(C)(=O)CC=O**

{"bond": "C-P", "radicals_formed": "methyl radical ([CH3]) + C[P](=O)CC=O", "bond_dissociation_enthalpy_ev": 3.732}
{"bond": "C-P", "radicals_formed": "C[P](C)=O + [CH2]C=O", "bond_dissociation_enthalpy_ev": 3.382}
{"bond": "C-C", "radicals_formed": "[CH2]P(C)(C)=O + formyl radical ([CH]=O)", "bond_dissociation_enthalpy_ev": 3.620}
{"bond": "C-H", "radicals_formed": "[CH2]P(C)(=O)CC=O + hydrogen atom ([H])", "bond_dissociation_enthalpy_ev": 4.467}
{"bond": "C-H", "radicals_formed": "CP(C)(=O)[CH]C=O + hydrogen atom ([H])", "bond_dissociation_enthalpy_ev": 4.085}
{"bond": "C-H", "radicals_formed": "CP(C)(=O)C[C]=O + hydrogen atom ([H])", "bond_dissociation_enthalpy_ev": 3.883}

**C[Si](C)(C)C=[O+][O-]**

{"bond": "C-Si", "radicals_formed": "methyl radical ([CH3]) + C[Si](C)C=[O+][O-]", "bond_dissociation_enthalpy_ev": 3.728}
{"bond": "C-H", "radicals_formed": "[CH2][Si](C)(C)C=[O+][O-] + hydrogen atom ([H])", "bond_dissociation_enthalpy_ev": 4.374}

**COC(=N)CCCl**

{"bond": "C-O", "radicals_formed": "methyl radical ([CH3]) + N=C([O])CCCl", "bond_dissociation_enthalpy_ev": 3.405}
{"bond": "C-O", "radicals_formed": "methoxy radical (C[O]) + N=[C]CCCl", "bond_dissociation_enthalpy_ev": 4.290}
{"bond": "C-C", "radicals_formed": "CO[C]=N + [CH2]CCl", "bond_dissociation_enthalpy_ev": 4.057}
{"bond": "C-C", "radicals_formed": "[CH2]C(=N)OC + [CH2]Cl", "bond_dissociation_enthalpy_ev": 3.561}
{"bond": "C-Cl", "radicals_formed": "[CH2]CC(=N)OC + chlorine atom ([Cl])", "bond_dissociation_enthalpy_ev": 3.651}
{"bond": "C-H", "radicals_formed": "[CH2]OC(=N)CCCl + hydrogen atom ([H])", "bond_dissociation_enthalpy_ev": 4.313}
{"bond": "N-H", "radicals_formed": "COC(=[N])CCCl + hydrogen atom ([H])", "bond_dissociation_enthalpy_ev": 4.282}
{"bond": "C-H", "radicals_formed": "COC(=N)[CH]CCl + hydrogen atom ([H])", "bond_dissociation_enthalpy_ev": 4.052}
{"bond": "C-H", "radicals_formed": "COC(=N)C[CH]Cl + hydrogen atom ([H])", "bond_dissociation_enthalpy_ev": 4.257}

**CC(O)C=CS**

{"bond": "C-C", "radicals_formed": "methyl radical ([CH3]) + O[CH]C=CS", "bond_dissociation_enthalpy_ev": 3.091}
{"bond": "C-O", "radicals_formed": "C[CH]C=CS + hydroxyl radical ([OH])", "bond_dissociation_enthalpy_ev": 3.435}
{"bond": "C-C", "radicals_formed": "C[CH]O + [CH]=CS", "bond_dissociation_enthalpy_ev": 4.238}
{"bond": "C-S", "radicals_formed": "[CH]=CC(C)O + sulfanyl radical ([SH])", "bond_dissociation_enthalpy_ev": 3.760}
{"bond": "C-H", "radicals_formed": "[CH2]C(O)C=CS + hydrogen atom ([H])", "bond_dissociation_enthalpy_ev": 4.462}
{"bond": "C-H", "radicals_formed": "C[C](O)C=CS + hydrogen atom ([H])", "bond_dissociation_enthalpy_ev": 3.308}
{"bond": "O-H", "radicals_formed": "CC([O])C=CS + hydrogen atom ([H])", "bond_dissociation_enthalpy_ev": 4.604}
{"bond": "C-H", "radicals_formed": "CC(O)[C]=CS + hydrogen atom ([H])", "bond_dissociation_enthalpy_ev": 4.737}
{"bond": "C-H", "radicals_formed": "CC(O)C=[C]S + hydrogen atom ([H])", "bond_dissociation_enthalpy_ev": 4.540}
{"bond": "S-H", "radicals_formed": "CC(O)C=C[S] + hydrogen atom ([H])", "bond_dissociation_enthalpy_ev": 3.507}